Computed tautomeric equilibria (gas phase, 298.15 K, ±0.02 eV)

{"tautomer_a": "CS(=O)(=O)CNS(=O)(=O)C=[N+]([O-])O", "tautomer_b": "CS(=O)(=O)CNS(=O)(=O)C[N+](=O)[O-]", "delta_h_a_to_b_ev": -0.506, "delta_g_a_to_b_ev": -0.486, "b_at_equilibrium": ">99"}
{"tautomer_a": "OC=CSCCCO", "tautomer_b": "O=CCSCCCO", "delta_h_a_to_b_ev": -0.236, "delta_g_a_to_b_ev": -0.232, "b_at_equilibrium": ">99"}